**Proton affinities (computed, isolated molecules, 298.15 K, machine-learned potential, ±0.02 eV)**

COCC(=O)N(C)CC=O

{"ion_formed": "COCC(=[OH+])N(C)CC=O", "atom": "O", "proton_affinity_ev": 9.593}

COCC(=O)N(C)CCO

{"ion_formed": "COCC(=[OH+])N(C)CCO", "atom": "O", "proton_affinity_ev": 9.819}